# Calculated isomers (gas phase, 298.15 K)

## C5H10O3S (±1.7 kJ/mol)

isomer,relative enthalpy (kJ/mol)
O=C(CS)OCCCO,0
O=C(CCCO)OCS,5
CSCOC(=O)CCO,8
O=C(CCO)SCCO,18
COCOC(=O)CSC,40
CCC(=O)OC[S@@](C)=O,64
OCCCOC(=S)CO,79
COCCC(=S)OCO,98

## C9H11NO4 (±1 kJ/mol)

isomer,relative enthalpy (kJ/mol)
C=C(C)[C@@H]1C(=O)NC(=O)[C@H]1CC(=O)O,0
C=C(C)[C@@H]1C(=O)NC(=O)[C@@H]1CC(=O)O,4

## C12H14S (±1 kJ/mol)

isomer,relative enthalpy (kJ/mol)
S[C@@H]1C=CCC[C@H]1c1ccccc1,0
S[C@@H]1C=CCC[C@@H]1c1ccccc1,0

## C12H24O2Si (±1 kJ/mol)

isomer,relative enthalpy (kJ/mol)
CO[C@@]1([Si](C)(C)C)OC[C@@H]2CCCC[C@H]21,0
CO[C@@]1([Si](C)(C)C)OC[C@@H]2CCCC[C@@H]21,8
CO[C@@]1([Si](C)(C)C)OC[C@H]2CCCC[C@@H]21,8
CO[C@@]1([Si](C)(C)C)OC[C@H]2CCCC[C@H]21,13

## C9H17NO (±0.9 kJ/mol)

isomer,relative enthalpy (kJ/mol)
CCCC(=O)/N=C/C(C)(C)C,0
CCCC(=O)/N=C\C(C)(C)C,14

## C11H11NO3 (±1 kJ/mol)

isomer,relative enthalpy (kJ/mol)
C=C[C@@H](O/C=C/[N+](=O)[O-])c1ccccc1,0
C=C[C@@H](O/C=C\[N+](=O)[O-])c1ccccc1,13

## C12H21N3OS (±1.1 kJ/mol)

isomer,relative enthalpy (kJ/mol)
C[C@@H]1[C@@H](CNc2ncc[nH]2)CCSCC[C@@H]1O,0
C[C@@H]1[C@H](CNc2ncc[nH]2)CCSCC[C@H]1O,3
C[C@@H]1[C@@H](CNc2ncc[nH]2)CCSCC[C@H]1O,17
C[C@@H]1[C@H](CNc2ncc[nH]2)CCSCC[C@@H]1O,21

## C6H10O2S (±0.8 kJ/mol)

isomer,relative enthalpy (kJ/mol)
C1C[C@@H]2OCSC[C@@H]2O1,0
C1C[C@@H]2OCSC[C@H]2O1,6